**Calculated conformers (isolated molecules, atoms numbered as in the SMILES, hydrogens last, machine-learned potential, ±0.4 kJ/mol)**

c1coc(-c2ccc(-c3cccs3)cc2)c1

conformer	shape	relative energy (kJ/mol)
1	O3-C4-C5-C6 -1°; C7-C8-C9-C10 27°	0.0
2	O3-C4-C5-C6 0°; C7-C8-C9-C10 152°	0.0
3	O3-C4-C5-C6 180°; C7-C8-C9-C10 1°	1.0

c1coc(-c2ccc(C3CC3)cc2)c1

conformer	shape	relative energy (kJ/mol)
1	O3-C4-C5-C6 -180°; C7-C8-C9-C10 -35°	0.0
2	O3-C4-C5-C6 -180°; C7-C8-C9-C10 -145°	0.1
3	O3-C4-C5-C6 180°; C7-C8-C9-C10 -126°	4.1

c1csc(-c2ccc([C@H]3CO3)cc2)c1

conformer	shape	relative energy (kJ/mol)
1	S3-C4-C5-C6 -30°; C7-C8-C9-C10 129°	0.0
2	S3-C4-C5-C6 152°; C7-C8-C9-C10 131°	0.1

CC(=O)Nc1cccc(C#N)c1

conformer	shape	relative energy (kJ/mol)
1	C1-C2-N4-C5 -178°; C2-N4-C5-C6 -1°	0.0
2	C1-C2-N4-C5 -178°; C2-N4-C5-C6 178°	1.4
3	C1-C2-N4-C5 3°; C2-N4-C5-C6 137°	13.6
4	C1-C2-N4-C5 -1°; C2-N4-C5-C6 1°	18.8